Proton affinities (computed, gas phase, 298.15 K, ±3 kJ/mol):

C[Si](C)(C)NC(=O)NC(=O)O

ion formed,atom,proton affinity (kJ/mol)
C[Si](C)(C)NC(=[OH+])NC(=O)O,O,895

Cc1cccc2nc3c(c(S(N)(=O)=O)c12)CC(F)S3

ion formed,atom,proton affinity (kJ/mol)
Cc1cccc2[nH+]c3c(c(S(N)(=O)=O)c12)CC(F)S3,N,939
Cc1cccc2nc3c(c(S(N)(=O)=[OH+])c12)CC(F)S3,O,803
Cc1cccc2nc3c(c(S(N)(=O)=O)c12)CC(F)[SH+]3,S,794